## Reaction enthalpies from bond strengths, calculated (isolated molecules, 298.15 K, bond dissociation enthalpies in kJ/mol, ±2 kJ/mol)

CN=CCCOC + water, O → COCCC=NO + methane, C: ΔH 111.8 kJ/mol
  broken: N-C in CN=CCCOC 310.7, O-H in water, O 496.4
  formed: N-O in COCCC=NO 257.3, C-H in methane, C 438.0

C=CCSCNC(C)=O + chlorine, ClCl → C=CCSCNC(=O)CCl + hydrogen chloride, Cl: ΔH -111.9 kJ/mol
  broken: C-H in C=CCSCNC(C)=O 411.7, Cl-Cl in chlorine, ClCl 242.0
  formed: C-Cl in C=CCSCNC(=O)CCl 334.5, H-Cl in hydrogen chloride, Cl 431.1